# Calculated conformers (isolated molecules, atoms numbered as in the SMILES, hydrogens last, ±0.4 kJ/mol)

## CO[C@]1([N+](=O)[O-])NC[C@@](CO)(C(F)(F)F)[C@@](S)(C(C)=O)O1

| conformer | shape | ΔE (kJ/mol) |
| --- | --- | --- |
| 1 | C1-O2-C3-N4 73°; O2-C3-N4-O5 20°; C8-C9-C10-O11 61°; C9-C10-O11-H30 88°; C8-C9-C12-F13 96°; O2 on C3 axial; N4 on C3 equatorial; C10 on C9 equatorial; C12 on C9 axial; S17 on C16 axial; C18 on C16 equatorial | 0.0 |
| 2 | C1-O2-C3-N4 -70°; O2-C3-N4-O5 -17°; C8-C9-C10-O11 -166°; C9-C10-O11-H30 -30°; C8-C9-C12-F13 81°; hydrogen bond O11-H···O20 1.99 Å | 2.4 |
| 3 | C1-O2-C3-N4 -54°; O2-C3-N4-O5 -65°; C8-C9-C10-O11 170°; C9-C10-O11-H30 57°; C8-C9-C12-F13 177°; O2 on C3 axial; N4 on C3 equatorial; C10 on C9 equatorial; C12 on C9 axial; S17 on C16 axial; C18 on C16 equatorial; hydrogen bond O11-H···O20 1.91 Å | 3.5 |
| 4 | C1-O2-C3-N4 78°; O2-C3-N4-O5 -80°; C8-C9-C10-O11 -157°; C9-C10-O11-H30 -32°; C8-C9-C12-F13 -31°; O2 on C3 axial; N4 on C3 equatorial; C10 on C9 equatorial; C12 on C9 axial; S17 on C16 axial; C18 on C16 equatorial; hydrogen bond O11-H···O20 1.84 Å | 10.0 |
| 5 | C1-O2-C3-N4 -70°; O2-C3-N4-O5 166°; C8-C9-C10-O11 178°; C9-C10-O11-H30 47°; C8-C9-C12-F13 -176°; hydrogen bond O11-H···O20 2.01 Å | 19.1 |

## CO[C@]1([Si](C)(C)C)[C@H](C)CC[C@H]2C[C@]21C

| conformer | shape | ΔE (kJ/mol) |
| --- | --- | --- |
| 1 | C1-O2-C3-Si4 -179°; O2-C3-Si4-C5 -27° | 0.0 |
| 2 | C1-O2-C3-Si4 60°; O2-C3-Si4-C5 -80° | 13.5 |
| 3 | C1-O2-C3-Si4 50°; O2-C3-Si4-C5 144° | 15.1 |
| 4 | C1-O2-C3-Si4 70°; O2-C3-Si4-C5 67° | 15.9 |

## CO[C@]1([Si](C)(C)C)[C@H](C)CC[C@@H]2C[C@]21C

| conformer | shape | ΔE (kJ/mol) |
| --- | --- | --- |
| 1 | C1-O2-C3-Si4 -62°; O2-C3-Si4-C5 -48° | 0.0 |
| 2 | C1-O2-C3-Si4 35°; O2-C3-Si4-C5 55° | 17.0 |
| 3 | C1-O2-C3-Si4 62°; O2-C3-Si4-C5 164°; O2 on C3 equatorial; Si4 on C3 axial; C9 on C8 axial; C13 on C12 equatorial; C13 on C14 equatorial; C15 on C14 axial | 25.4 |

## CO[C@]1([Si](C)(C)C)[C@H](C)CC[C@@H]2C[C@@]21C

| conformer | shape | ΔE (kJ/mol) |
| --- | --- | --- |
| 1 | C1-O2-C3-Si4 -63°; O2-C3-Si4-C5 86° | 0.0 |
| 2 | C1-O2-C3-Si4 -167°; O2-C3-Si4-C5 47° | 0.4 |
| 3 | C1-O2-C3-Si4 -78°; O2-C3-Si4-C5 -64° | 4.3 |
| 4 | C1-O2-C3-Si4 63°; O2-C3-Si4-C5 152° | 6.2 |

## CO[C@]1([Si](C)(C)C)[C@@H](C)CC[C@H]2C[C@]21C

| conformer | shape | ΔE (kJ/mol) |
| --- | --- | --- |
| 1 | C1-O2-C3-Si4 170°; O2-C3-Si4-C5 -42° | 0.0 |
| 2 | C1-O2-C3-Si4 69°; O2-C3-Si4-C5 -92° | 12.3 |
| 3 | C1-O2-C3-Si4 173°; O2-C3-Si4-C5 52° | 16.2 |
| 4 | C1-O2-C3-Si4 90°; O2-C3-Si4-C5 69° | 19.4 |

## CO[C@]1([Si](C)(C)C)C[C@H](Cl)CCN1C(F)F

| conformer | shape | ΔE (kJ/mol) |
| --- | --- | --- |
| 1 | C1-O2-C3-Si4 173°; O2-C3-Si4-C5 48°; C12-N13-C14-F15 60° | 0.0 |
| 2 | C1-O2-C3-Si4 -69°; O2-C3-Si4-C5 -156°; C12-N13-C14-F15 -56°; O2 on C3 axial; Si4 on C3 equatorial; Cl10 on C9 axial; C14 on N13 axial | 1.8 |
| 3 | C1-O2-C3-Si4 67°; O2-C3-Si4-C5 25°; C12-N13-C14-F15 71° | 10.7 |
| 4 | C1-O2-C3-Si4 -67°; O2-C3-Si4-C5 -161°; C12-N13-C14-F15 62° | 10.8 |
| 5 | C1-O2-C3-Si4 149°; O2-C3-Si4-C5 48°; C12-N13-C14-F15 -80°; O2 on C3 equatorial; Si4 on C3 axial; Cl10 on C9 equatorial; C14 on N13 axial | 20.1 |